**Calculated deprotonation enthalpies of C=CCOCCO (isolated molecules, 298.15 K, ±1.8 kJ/mol)**

ion formed: atom, deprotonation enthalpy (kJ/mol)
- C=CCOCC[O-]: O, 1560.0